Tautomers (computed, gas phase, 298.15 K, machine-learned potential, ±1.5 kJ/mol)

| tautomer A | tautomer B | ΔH (A to B) (kJ/mol) | ΔG (A to B) (kJ/mol) |
| --- | --- | --- | --- |
| OC(=NCBr)OCF | O=C(NCBr)OCF | -79.8 | -81.2 |